**Computed conformers (isolated molecules, atoms numbered as in the SMILES, hydrogens last, ±0.1 kcal/mol)**

O=C(CF)NCC(F)(F)F:

conformer  shape                                                                     energy above the lowest (kcal/mol)
1          O1-C2-C3-F4 -179°; O1-C2-N5-C6 -3°; C2-N5-C6-C7 -106°; N5-C6-C7-F8 -180°  0.00
2          O1-C2-C3-F4 141°; O1-C2-N5-C6 161°; C2-N5-C6-C7 -86°; N5-C6-C7-F8 62°     5.95
3          O1-C2-C3-F4 159°; O1-C2-N5-C6 179°; C2-N5-C6-C7 104°; N5-C6-C7-F8 -61°    7.14

CC(C)(C)[C@@H]1CCC=C[C@@H]1S:

conformer  shape                                  energy above the lowest (kcal/mol)
1          C1-C2-C5-C6 166°; C9-C10-S11-H29 -47°  0.00
2          C1-C2-C5-C6 169°; C9-C10-S11-H29 37°   0.71

Cc1cc(C(=O)O)nc(C(F)(F)F)n1:

conformer  shape                                                                                energy above the lowest (kcal/mol)
1          C3-C4-C5-O6 0°; C4-C5-O7-H19 0°; N8-C9-C10-F11 110°; hydrogen bond O7-H···N8 2.02 Å  0.00
2          C3-C4-C5-O6 -1°; C4-C5-O7-H19 -180°; N8-C9-C10-F11 -41°                              3.02
3          C3-C4-C5-O6 -179°; C4-C5-O7-H19 -180°; N8-C9-C10-F11 163°                            4.48